## Electron affinities of radicals, computed (gas phase, 298.15 K, ±0.5 kcal/mol)

radical,anion,electron affinity (kcal/mol)
C=Cc1oc(C[NH])cc1[N+](=O)[O-],C=Cc1oc(C[NH-])cc1[N+](=O)[O-],34.8